Distorted molecules: computed positions (pm), displacements from the relaxed shape (pm), forces (nN, ±0.014) and work on the way back, half of force times distance (zJ); atoms in the order of the SMILES, hydrogens last

N#C[C@@H]1CCC[C@H]1OO:

{"atoms": ["N", "C", "C", "C", "C", "C", "C", "O", "O", "H", "H", "H", "H", "H", "H", "H", "H", "H"],
 "positions": [[267.4, 166.5, 23.6], [194.1, 77.1, 22.9], [97.1, -32.5, 20.9], [51.9, -63.5, -122.4], [-42.0, 52.6, -155.0], [-113.4, 84.4, -22.0], [-31.5, 20.7, 98.8], [-111.9, -100.2, 122.8], [-39.0, -171.4, 226.3], [139.5, -117.8, 73.4], [-2.5, -157.8, -120.5], [135.1, -72.8, -191.8], [-111.8, 28.3, -234.7], [16.4, 138.7, -187.3], [-118.1, 191.3, -2.6], [-215.3, 46.1, -20.3], [-16.1, 73.9, 177.1], [-97.5, -156.3, 301.5]],
 "displacements": [[0.0, 0.0, 0.0], [0.0, 0.0, 0.0], [0.0, 0.0, 0.0], [0.0, 0.0, 0.0], [0.0, 0.0, 0.0], [0.0, 0.0, 0.0], [2.1, 7.3, 10.7], [0.0, 0.0, 0.0], [0.0, 0.0, 0.0], [0.0, 0.0, 0.0], [0.0, 0.0, 0.0], [0.0, 0.0, 0.0], [0.0, 0.0, 0.0], [0.0, 0.0, 0.0], [0.0, 0.0, 0.0], [0.0, 0.0, 0.0], [0.0, 0.0, 0.0], [0.0, 0.0, 0.0]],
 "forces": [[0.007, 0.099, 0.024], [0.342, -0.135, -0.174], [-0.204, 1.085, 1.582], [-0.497, 0.105, 0.572], [0.137, -0.058, 0.515], [0.61, 0.75, 1.702], [-2.86, -8.856, -13.782], [1.24, 2.022, 0.96], [-0.162, -0.384, 0.293], [-0.006, 0.011, -0.005], [-0.001, 0.011, 0.001], [0.064, 0.037, 0.118], [-0.057, 0.004, 0.066], [0.0, 0.006, 0.02], [-0.237, 0.193, -0.354], [0.133, -0.103, 0.198], [1.457, 5.323, 8.257], [0.036, -0.11, 0.005]],
 "work": [[0.0], [0.0], [0.0], [0.0], [0.0], [0.0], [109.0], [0.0], [0.0], [0.0], [0.0], [0.0], [0.0], [0.0], [0.0], [0.0], [0.0], [0.0]]}

Sum of the work: 109 zJ. Energy above the relaxed shape: 101 zJ

CP(C)[C@@H](O)[C@H](O)CCCl:

{"atoms": ["C", "P", "C", "C", "O", "C", "O", "C", "C", "Cl", "H", "H", "H", "H", "H", "H", "H", "H", "H", "H", "H", "H", "H", "H"],
 "positions": [[246.5, -93.2, -28.5], [89.2, -120.2, -128.1], [142.2, -54.4, -290.3], [-12.8, 25.5, -70.9], [-114.1, 50.6, -161.0], [-65.5, -0.9, 71.4], [-163.5, -103.7, 66.9], [-134.6, 124.6, 126.8], [-192.3, 94.8, 268.8], [-57.0, 64.3, 386.3], [227.9, -123.2, 75.0], [323.4, -160.1, -69.8], [276.5, 7.3, -39.9], [188.2, 40.3, -275.3], [52.8, -45.2, -351.6], [208.3, -127.2, -336.9], [55.7, 112.4, -65.3], [-184.0, -9.2, -139.3], [16.3, -28.9, 137.8], [-123.8, -186.8, 34.7], [-64.8, 204.6, 130.9], [-217.8, 153.2, 62.0], [-238.9, 185.8, 304.7], [-254.9, 9.1, 265.6]],
 "displacements": [[4.5, 3.4, 1.0], [1.0, 3.2, -1.6], [0.8, 2.6, -1.7], [-2.8, 1.5, -2.9], [1.4, 0.1, -2.0], [0.2, 0.5, -0.6], [1.8, -0.4, 2.2], [-1.6, 3.4, -3.4], [-3.1, -3.0, 0.0], [1.8, 0.4, -0.7], [1.5, -0.8, -0.1], [3.3, 1.8, -1.4], [0.0, 0.5, -3.7], [-4.1, 1.5, 2.6], [-1.0, -1.3, 0.1], [-0.3, 0.7, -0.2], [1.4, 0.0, 1.9], [2.0, 2.0, -3.1], [0.8, 3.8, -0.5], [-1.6, -2.0, -1.9], [-3.2, 1.1, -1.8], [-2.6, 2.8, -2.4], [2.5, 0.4, -0.9], [0.5, -2.7, -4.8]],
 "forces": [[-1.588, -2.607, -0.884], [0.551, -0.654, 0.614], [-1.012, -1.525, 0.297], [2.565, -0.241, 1.873], [-0.105, 1.38, -1.14], [-0.478, 0.962, -0.943], [-0.17, -0.783, -0.254], [-1.204, -2.886, 1.491], [2.435, 2.32, -1.486], [-0.638, -0.115, -0.502], [0.257, 0.472, -0.186], [-0.37, 0.39, 0.226], [0.789, 1.886, 0.31], [0.832, 1.276, -0.313], [0.096, 0.225, -0.104], [0.237, 0.297, -0.058], [-0.664, -0.191, -0.312], [-1.294, -0.991, 0.271], [0.164, 0.027, -0.025], [-0.058, 1.007, 0.32], [0.964, 1.148, 0.15], [0.105, -0.112, 0.012], [-0.577, -0.427, 0.282], [-0.835, -0.857, 0.36]],
 "work": [[8.0], [1.0], [3.0], [6.0], [-1.0], [0.0], [0.0], [6.0], [7.0], [0.0], [0.0], [0.0], [0.0], [1.0], [0.0], [0.0], [1.0], [3.0], [0.0], [1.0], [1.0], [0.0], [1.0], [0.0]]}

Sum of the work: 40 zJ. Energy above the relaxed shape: 40 zJ

C#CCCC(=O)/C=C\c1ccc(N)cc1:

{"atoms": ["C", "C", "C", "C", "C", "O", "C", "C", "C", "C", "C", "C", "N", "C", "C", "H", "H", "H", "H", "H", "H", "H", "H", "H", "H", "H", "H", "H"],
 "positions": [[24.6, -82.8, 415.0], [-47.5, -99.9, 319.3], [-135.6, -122.9, 203.0], [-161.8, 7.4, 134.3], [-262.1, -12.6, 19.4], [-339.9, -99.3, 15.9], [-263.1, 88.1, -94.4], [-150.9, 132.9, -162.0], [-17.7, 81.3, -151.5], [93.2, 169.0, -165.5], [222.9, 122.6, -153.3], [249.9, -11.4, -122.0], [376.8, -61.1, -112.9], [139.4, -102.0, -109.1], [13.2, -53.9, -126.4], [88.0, -66.5, 497.2], [-228.5, -172.0, 230.8], [-87.1, -190.1, 130.5], [-218.4, 77.1, 198.8], [-77.2, 59.4, 101.6], [-356.2, 128.0, -121.5], [-167.7, 209.0, -234.1], [76.7, 270.2, -182.8], [306.4, 186.5, -158.8], [450.6, 9.1, -86.2], [388.7, -147.5, -67.3], [161.1, -204.6, -94.3], [-71.8, -126.3, -124.4]],
 "displacements": [[-0.4, 0.7, 2.1], [-0.2, 2.9, 0.8], [-1.1, 0.0, 0.0], [3.9, -1.2, 2.1], [-1.2, -2.1, 3.5], [3.0, 1.0, -0.1], [-2.9, -2.7, -1.3], [1.9, -0.1, -0.4], [-1.6, -0.1, -1.0], [0.1, 1.5, -0.9], [-0.1, 0.6, -3.1], [1.6, 1.3, 0.9], [-2.1, -1.0, 1.3], [-0.6, -1.5, 3.8], [3.0, 0.0, 0.4], [-0.2, 0.8, 0.5], [-1.1, -1.4, -3.1], [-1.0, 1.0, -2.5], [-2.6, 0.1, -2.7], [-2.6, 1.0, 1.8], [2.0, -0.7, -2.1], [0.3, -2.1, 1.3], [1.2, -2.2, 2.4], [0.5, -4.3, 1.6], [3.7, -0.1, 1.8], [-0.7, -2.8, -6.4], [3.1, 1.2, 1.3], [0.1, -2.1, -2.7]],
 "forces": [[-0.861, -0.108, -1.226], [-0.058, -0.763, 0.212], [1.468, -0.421, 0.508], [-4.428, 0.272, -0.368], [4.714, 5.379, -1.776], [-4.469, -5.289, 0.692], [4.847, 0.319, 0.257], [-3.749, -1.742, 1.964], [3.289, 0.198, 0.238], [-0.714, -3.301, 0.449], [-0.411, -1.775, 0.924], [-2.956, -1.153, -0.022], [3.311, 3.553, 0.014], [2.646, 2.766, -0.705], [-3.556, -0.857, -0.154], [0.409, 0.121, 0.568], [-0.028, 0.176, 0.264], [0.05, 0.164, 0.539], [0.557, -0.341, 0.186], [2.142, 0.853, -0.705], [-1.925, 0.582, -0.405], [-0.083, 0.997, -0.909], [-0.458, 2.553, -0.544], [1.165, 1.481, -0.391], [-2.008, -2.074, -0.803], [0.027, -1.309, 0.802], [-0.102, -1.299, 0.305], [1.182, 1.019, 0.085]],
 "work": [[1.0], [1.0], [1.0], [9.0], [12.0], [9.0], [8.0], [4.0], [3.0], [3.0], [2.0], [3.0], [5.0], [4.0], [5.0], [0.0], [1.0], [1.0], [1.0], [3.0], [2.0], [2.0], [4.0], [3.0], [4.0], [1.0], [1.0], [1.0]]}

Sum of the work: 92 zJ. Energy above the relaxed shape: 91 zJ